# Heats of reaction, calculated (isolated molecules, 298.15 K, machine-learned potential, ±3 kJ/mol)

reaction: type, heat of reaction (kJ/mol), Gibbs energy of reaction (kJ/mol)
- C#CCC(C)CC(=O)OC + ClCl (chlorine) = C#CCC(C)C(Cl)C(=O)OC + Cl (hydrogen chloride): chlorination of a saturated carbon, -107, -105
- C#CCC(C)CC(=O)OC + [H][H] (hydrogen) = C=CCC(C)CC(=O)OC: hydrogenation of the C#C bond to C=C, -165, -129
- C#CCC(C)CC(=O)OC + O (water) = C#CCC(C)CC(=O)O + CO (methanol): hydrolysis of the C(=O)-O bond, 20, 15
- C#CCC(C)CC(=O)OC + C (methane) = C#CCC(C)C + COC(C)=O (methyl acetate): exchange of groups with methane, 13, 0
- C#CCC(C)CC(C)=O + ClCl (chlorine) = C#CCC(C)CC(=O)CCl + Cl (hydrogen chloride): chlorination of a saturated carbon, -104, -101
- C#CCC(C)CC(C)=O + [H][H] (hydrogen) = C=CCC(C)CC(C)=O: hydrogenation of the C#C bond to C=C, -164, -128
- C#CCC(C)CC(C)=O + C (methane) = C#CCCCC(C)=O + CC (ethane): exchange of groups with methane, 19, 14
- C#CCC(C)CC(C)=O + C#N (hydrogen cyanide) = C#CCC(C)CC(C)(O)C#N: addition of hydrogen cyanide to the carbonyl group, -35, 15
- C#CCC(C)CC(C)C + ClCl (chlorine) = C#CCC(CCl)CC(C)C + Cl (hydrogen chloride): chlorination of a saturated carbon, -123, -120
- C#CCC(C)CC(C)C + [H][H] (hydrogen) = C=CCC(C)CC(C)C: hydrogenation of the C#C bond to C=C, -165, -129
- C#CCC(C)CC(C)C + ClCl (chlorine) = C#CCC(C)CC(C)CCl + Cl (hydrogen chloride): chlorination of a saturated carbon, -122, -118
- C#CCC(C)CC(C)C + C (methane) = C#CCCC + CCC(C)C: exchange of groups with methane, 19, 8
- C#CCC(C)CC1CC1 + ClCl (chlorine) = C#CC(Cl)C(C)CC1CC1 + Cl (hydrogen chloride): chlorination of a saturated carbon, -110, -109
- C#CCC(C)CC1CC1 + [H][H] (hydrogen) = C#CCC(C)CCCC: opening of the three-membered ring with hydrogen, -148, -117
- C#CCC(C)CC1CC1 + ClCl (chlorine) = C#CCC(C)(Cl)CC1CC1 + Cl (hydrogen chloride): chlorination of a saturated carbon, -139, -135
- C#CCC(C)CC1CC1 + C (methane) = C#CCCC + CCC1CC1 (ethylcyclopropane): exchange of groups with methane, 21, 10
- C#CCC(C)CC=C + ClCl (chlorine) = C#CCC(C)(Cl)CC=C + Cl (hydrogen chloride): chlorination of a saturated carbon, -138, -134
- C#CCC(C)CC=C + BrBr (bromine) = C#CCC(C)CC(Br)CBr: addition of bromine to the C=C bond, -115, -66
- C#CCC(C)CC=C + Br (hydrogen bromide) = C#CCC(C)CC(C)Br: addition of hydrogen bromide to the C=C bond, -84, -37
- C#CCC(C)CC=C + Br (hydrogen bromide) = C#CCC(C)CCCBr: addition of hydrogen bromide to the C=C bond, -69, -23
- C#CCC(C)CCC + ClCl (chlorine) = C#CCC(CCl)CCC + Cl (hydrogen chloride): chlorination of a saturated carbon, -120, -117
- C#CCC(C)CCC + ClCl (chlorine) = C#CCC(C)(Cl)CCC + Cl (hydrogen chloride): chlorination of a saturated carbon, -139, -135
- C#CCC(C)CCC + C (methane) = C#CC (propyne) + CCCC(C)C: exchange of groups with methane, 12, 6
- C#CCC(C)CCC + [H][H] (hydrogen) = C=CCC(C)CCC: hydrogenation of the C#C bond to C=C, -164, -129